## Deprotonation enthalpies, calculated (isolated molecules, 298.15 K, machine-learned potential, ±2 kJ/mol)

### CC(=O)OCCCCN

| ion formed | atom | deprotonation enthalpy (kJ/mol) |
| --- | --- | --- |
| [CH2-]C(=O)OCCCCN | C | 1539 |
| CC(=O)OCCCC[NH-] | N | 1638 |

### CC(=O)OCCCS

| ion formed | atom | deprotonation enthalpy (kJ/mol) |
| --- | --- | --- |
| CC(=O)OCCC[S-] | S | 1462 |
| [CH2-]C(=O)OCCCS | C | 1518 |